Relaxed molecules, calculated positions (Å). Atoms in the order of the SMILES, hydrogens last

O=N[C@H](F)Cc1ccc([N+](=O)[O-])cc1

Positions:
O1 -0.138 4.357 2.168
N2 0.676 3.743 1.533
C3 0.096 2.617 0.742
F4 -1.260 2.585 0.828
C5 0.701 1.333 1.281
C6 0.332 0.139 0.446
C7 -0.922 -0.456 0.581
C8 -1.277 -1.547 -0.200
C9 -0.355 -2.034 -1.113
N10 -0.716 -3.197 -1.933
O11 -1.837 -3.662 -1.792
O12 0.126 -3.627 -2.707
C13 0.899 -1.468 -1.273
C14 1.234 -0.374 -0.486
H15 0.385 2.809 -0.293
H16 0.348 1.211 2.307
H17 1.783 1.460 1.313
H18 -1.627 -0.062 1.299
H19 -2.241 -2.021 -0.110
H20 1.585 -1.883 -1.994
H21 2.210 0.077 -0.594

Angles: O1–N2–C3 114°, N2–C3–F4 112°, N2–C3–C5 107°, F4–C3–C5 111°, C3–C5–C6 112°, C5–C6–C7 120°, C5–C6–C14 120°, C7–C6–C14 119°, C6–C7–C8 121°, C7–C8–C9 118°, C8–C9–N10 119°, C8–C9–C13 122°, N10–C9–C13 119°, C9–N10–O11 118°, C9–N10–O12 118°, O11–N10–O12 125°, C9–C13–C14 118°, C6–C14–C13 121°

CC#CCc1ccc([N+](=O)[O-])cc1

Positions:
C1 0.716 3.613 -2.417
C2 0.972 2.229 -2.031
C3 1.188 1.083 -1.721
C4 1.429 -0.307 -1.328
C5 0.524 -0.736 -0.196
C6 -0.724 -1.298 -0.466
C7 -1.569 -1.680 0.565
C8 -1.146 -1.489 1.870
N9 -2.030 -1.894 2.969
O10 -1.631 -1.718 4.111
O11 -3.111 -2.384 2.676
C12 0.086 -0.931 2.174
C13 0.917 -0.556 1.128
H14 1.489 3.970 -3.094
H15 -0.245 3.701 -2.920
H16 0.704 4.261 -1.543
H17 1.271 -0.959 -2.188
H18 2.471 -0.423 -1.026
H19 -1.035 -1.440 -1.492
H20 -2.535 -2.121 0.376
H21 0.376 -0.804 3.206
H22 1.882 -0.118 1.344

Angles: C1–C2–C3 180°, C2–C3–C4 179°, C3–C4–C5 112°, C4–C5–C6 120°, C4–C5–C13 120°, C6–C5–C13 119°, C5–C6–C7 121°, C6–C7–C8 118°, C7–C8–N9 119°, C7–C8–C12 122°, N9–C8–C12 119°, C8–N9–O10 118°, C8–N9–O11 118°, O10–N9–O11 125°, C8–C12–C13 118°, C5–C13–C12 121°

O=Cc1nccc(-c2ccc([N+](=O)[O-])cc2)n1

Positions:
O1 -0.260 -4.588 0.651
C2 -0.770 -4.333 -0.407
C3 -0.862 -2.945 -0.978
N4 -1.424 -2.878 -2.186
C5 -1.493 -1.654 -2.715
C6 -1.027 -0.533 -2.052
C7 -0.474 -0.716 -0.781
C8 0.054 0.401 0.034
C9 -0.303 1.725 -0.228
C10 0.204 2.759 0.543
C11 1.075 2.447 1.574
N12 1.621 3.538 2.392
O13 2.416 3.242 3.270
O14 1.245 4.674 2.140
C15 1.444 1.142 1.865
C16 0.923 0.118 1.091
N17 -0.388 -1.940 -0.250
H18 -1.212 -5.102 -1.059
H19 -1.932 -1.578 -3.701
H20 -1.078 0.439 -2.519
H21 -0.997 1.959 -1.023
H22 -0.066 3.787 0.364
H23 2.124 0.948 2.680
H24 1.178 -0.911 1.295

Angles: O1–C2–C3 124°, C2–C3–N4 115°, C2–C3–N17 118°, N4–C3–N17 127°, C3–N4–C5 115°, N4–C5–C6 122°, C5–C6–C7 118°, C6–C7–C8 123°, C6–C7–N17 120°, C8–C7–N17 117°, C7–C8–C9 121°, C7–C8–C16 119°, C9–C8–C16 120°, C8–C9–C10 121°, C9–C10–C11 118°, C10–C11–N12 119°, C10–C11–C15 122°, N12–C11–C15 119°, C11–N12–O13 118°, C11–N12–O14 117°, O13–N12–O14 125°, C11–C15–C16 119°, C8–C16–C15 120°, C3–N17–C7 117°

NC[C@@H]1C=C[C@H](c2ccco2)C=C1

Positions:
N1 0.398 -1.725 -1.823
C2 0.108 -2.756 -0.841
C3 -0.247 -2.247 0.578
C4 -1.486 -1.410 0.534
C5 -1.516 -0.106 0.808
C6 -0.308 0.679 1.246
C7 -0.005 1.791 0.292
C8 0.015 3.142 0.422
C9 0.393 3.669 -0.856
C10 0.571 2.596 -1.661
O11 0.335 1.440 -0.981
C12 0.893 -0.203 1.455
C13 0.909 -1.506 1.172
H14 -0.392 -1.095 -1.897
H15 1.161 -1.146 -1.494
H16 0.975 -3.416 -0.767
H17 -0.721 -3.362 -1.210
H18 -0.444 -3.141 1.184
H19 -2.400 -1.904 0.224
H20 -2.445 0.446 0.725
H21 -0.543 1.178 2.192
H22 -0.209 3.692 1.320
H23 0.514 4.700 -1.133
H24 0.853 2.483 -2.692
H25 1.777 0.277 1.855
H26 1.816 -2.073 1.347

Angles: N1–C2–C3 116°, C2–C3–C4 110°, C2–C3–C13 110°, C4–C3–C13 112°, C3–C4–C5 124°, C4–C5–C6 123°, C5–C6–C7 111°, C5–C6–C12 112°, C7–C6–C12 111°, C6–C7–C8 133°, C6–C7–O11 117°, C8–C7–O11 110°, C7–C8–C9 107°, C8–C9–C10 106°, C9–C10–O11 111°, C7–O11–C10 107°, C6–C12–C13 124°, C3–C13–C12 124°

C#C/C=N\CCO

Positions:
C1 -1.652 2.374 1.356
C2 -1.573 1.201 1.082
C3 -1.504 -0.202 0.775
N4 -0.505 -0.807 0.265
C5 0.693 -0.050 -0.064
C6 1.344 -0.704 -1.268
O7 1.636 -2.062 -1.014
H8 -1.715 3.406 1.595
H9 -2.386 -0.790 1.010
H10 1.372 -0.124 0.788
H11 0.485 1.007 -0.254
H12 2.287 -0.211 -1.496
H13 0.685 -0.602 -2.137
H14 0.833 -2.437 -0.638

Angles: C1–C2–C3 179°, C2–C3–N4 126°, C3–N4–C5 119°, N4–C5–C6 108°, C5–C6–O7 111°

O=C(Cc1cccs1)[C@H](O)S

Positions:
O1 1.669 1.057 -2.195
C2 1.142 0.602 -1.204
C3 0.431 -0.738 -1.218
C4 -0.772 -0.799 -0.331
C5 -0.887 -1.390 0.896
C6 -2.166 -1.194 1.488
C7 -2.996 -0.452 0.699
S8 -2.232 0.004 -0.765
C9 1.246 1.385 0.097
O10 1.643 2.686 -0.147
S11 2.386 0.447 1.189
H12 0.188 -0.952 -2.257
H13 1.148 -1.488 -0.883
H14 -0.078 -1.935 1.359
H15 -2.456 -1.588 2.450
H16 -4.014 -0.161 0.891
H17 0.302 1.372 0.639
H18 2.028 2.680 -1.036
H19 3.414 0.461 0.332

Angles: O1–C2–C3 122°, O1–C2–C9 118°, C3–C2–C9 120°, C2–C3–C4 114°, C3–C4–C5 128°, C3–C4–S8 121°, C5–C4–S8 111°, C4–C5–C6 113°, C5–C6–C7 112°, C6–C7–S8 112°, C4–S8–C7 92°, C2–C9–O10 111°, C2–C9–S11 107°, O10–C9–S11 114°